## Effects of one substituent, calculated (isolated molecules, 298.15 K, ±3 kJ/mol)

### Deprotonation enthalpy

substituent	molecule	product	deprotonation enthalpy (kJ/mol)
acetyl	CC(=O)CC(=O)Nc1cccc(S(C)(=O)=O)c1	CC(=O)[CH-]C(=O)Nc1cccc(S(C)(=O)=O)c1	1362.5
carboxy	CS(=O)(=O)c1cccc(NC(=O)CC(=O)O)c1	CS(=O)(=O)c1cccc(NC(=O)[CH-]C(=O)O)c1	1370.1
methoxycarbonyl	COC(=O)CC(=O)Nc1cccc(S(C)(=O)=O)c1	COC(=O)[CH-]C(=O)Nc1cccc(S(C)(=O)=O)c1	1383.2
tert-butyl	CC(C)(C)CC(=O)Nc1cccc(S(C)(=O)=O)c1	CC(C)(C)[CH-]C(=O)Nc1cccc(S(C)(=O)=O)c1	1491.4
hydroxy	CS(=O)(=O)c1cccc(NC(=O)CO)c1	CS(=O)(=O)c1cccc(NC(=O)[CH-]O)c1	1493.8
dimethylamino	CN(C)CC(=O)Nc1cccc(S(C)(=O)=O)c1	CN(C)[CH-]C(=O)Nc1cccc(S(C)(=O)=O)c1	1499.8
H	CC(=O)Nc1cccc(S(C)(=O)=O)c1	[CH2-]C(=O)Nc1cccc(S(C)(=O)=O)c1	1500.9
methyl	CCC(=O)Nc1cccc(S(C)(=O)=O)c1	C[CH-]C(=O)Nc1cccc(S(C)(=O)=O)c1	1502.1

substituent	molecule	product	deprotonation enthalpy (kJ/mol)
carbamoyl	NC(=O)CC(=O)NCc1ccc(C(F)(F)F)cc1	NC(=O)CC(=O)[N-]Cc1ccc(C(F)(F)F)cc1	1416.4
hydroxy	O=C(CO)NCc1ccc(C(F)(F)F)cc1	O=C(CO)[N-]Cc1ccc(C(F)(F)F)cc1	1426.5
propargyl	C#CCCC(=O)NCc1ccc(C(F)(F)F)cc1	C#CCCC(=O)[N-]Cc1ccc(C(F)(F)F)cc1	1448.3
amino	NCC(=O)NCc1ccc(C(F)(F)F)cc1	NCC(=O)[N-]Cc1ccc(C(F)(F)F)cc1	1455.7
ethyl	CCCC(=O)NCc1ccc(C(F)(F)F)cc1	CCCC(=O)[N-]Cc1ccc(C(F)(F)F)cc1	1459.6
H	CC(=O)NCc1ccc(C(F)(F)F)cc1	CC(=O)[N-]Cc1ccc(C(F)(F)F)cc1	1463.1
methoxymethyl	COCCC(=O)NCc1ccc(C(F)(F)F)cc1	COCCC(=O)[N-]Cc1ccc(C(F)(F)F)cc1	1463.8

### Loss of water

substituent	molecule	product	reaction enthalpy (kJ/mol)
tert-butyl	CC(C)(C)C(Br)CO	C=C(Br)C(C)(C)C + O	40.0
cyanomethyl	N#CCC(Br)CO	C=C(Br)CC#N + O	46.1
hydroxymethyl	OCC(Br)CO	C=C(Br)CO + O	47.9
methoxycarbonyl	COC(=O)C(Br)CO	C=C(Br)C(=O)OC + O	48.0
amino	NC(Br)CO	C=C(N)Br + O	49.1
chloromethyl	OCC(Br)CCl	C=C(Br)CCl + O	49.4
nitro	O=[N+]([O-])C(Br)CO	C=C(Br)[N+](=O)[O-] + O	49.8
chloro	OCC(Cl)Br	C=C(Cl)Br + O	50.2